Calculated isomers (gas phase, 298.15 K)

**C10H12O3 (±0.6 kcal/mol)**

isomer: ΔH relative to the lowest isomer listed (kcal/mol)
- COC(=O)[C@H]1CC[C@@H]1c1ccco1: 27.7
- O=C(O)[C@H]1CC[C@H](c2ccco2)C1: 0.0
- CC[C@H]1COC(=O)[C@@H]1c1ccco1: 9.1
- O=C(O)C[C@@H]1C=C[C@H]([C@H]2CO2)C=C1: 35.7
- CC(=O)O[C@H]1CC[C@@H]1c1ccco1: 23.2
- COC(=O)[C@@H]1C=C[C@H]([C@H]2CO2)C=C1: 47.7
- CC(=O)O[C@@H]1C=C[C@@H]([C@H]2CO2)C=C1: 43.0
- O=C(O)C[C@H]1CC[C@@H]1c1ccco1: 17.1

**C10H21N3O2S (±0.3 kcal/mol)**

- CO[C@]1(NC(C)=O)C[C@H](SC)CC[C@@H]1NN: 3.5
- CO[C@]1(NC(C)=O)C[C@H](SC)CC[C@H]1NN: 0.0
- CO[C@]1(NC(C)=O)C[C@@H](SC)CC[C@H]1NN: 3.5
- CO[C@]1(NC(C)=O)C[C@@H](SC)CC[C@@H]1NN: 1.1